Calculated bonds broken and formed (isolated molecules, 298.15 K, bond dissociation enthalpies in kJ/mol, ±1.9 kJ/mol)

FC1=NOCC1 + C -> CF + C1=NOCC1; broken F-C in FC1=NOCC1 522, C-H in C 438; formed F-C in CF 461, C-H in C1=NOCC1 473; ΔH 960 - 934 = 26 kJ/mol

O=C(O)CC1=NOCC1 + [H][H] -> O + O=CCC1=NOCC1; broken O-C in O=C(O)CC1=NOCC1 459, H-H in [H][H] 435; formed O-H in O 496, C-H in O=CCC1=NOCC1 375; ΔH 894 - 871 = 23 kJ/mol